## Calculated isomers of C7H5FN2S (isolated molecules, 298.15 K, ±2 kJ/mol)

{"isomer": "Fc1ccc2nc(S)[nH]c2c1", "delta_h_relative_to_the_lowest_isomer_listed_kj_per_mol": 0.0}
{"isomer": "Fc1nc2ccc(S)cc2[nH]1", "delta_h_relative_to_the_lowest_isomer_listed_kj_per_mol": 2.3}